## Calculated isomers (isolated molecules, 298.15 K)

### C7H10N2O2S (±0.5 kcal/mol)

isomer                          ΔH relative to the lowest isomer listed (kcal/mol)
C=C(C)c1cc(S(C)(=O)=O)[nH]n1    47.2
NC(=O)[C@@](N)(O)Cc1cccs1       0.0
CNS(=O)(=O)c1cccc(N)c1          21.6
CNc1ccncc1S(C)(=O)=O            26.8
C=C[C@@H](C#N)N/C=C\S(C)(=O)=O  60.8
CS(=O)(=O)c1cccc(N)c1N          14.6
CS(=O)(=O)c1cc(C2CC2)n[nH]1     57.7
Cc1cccc(S(N)(=O)=O)c1N          9.9
C#CCC[C@@](N)(C#N)S(C)(=O)=O    73.1
CS(=O)(=O)c1ccncc1CN            32.6
CS(=O)(=O)c1ccccc1NN            43.3
CC(=O)Oc1nc(N(C)C)cs1           22.9

### C8H10OS (±0.5 kcal/mol)

isomer                      ΔH relative to the lowest isomer listed (kcal/mol)
CC[C@@H](C=O)c1cccs1        9.6
C=C/C=C(\S)C(=O)C1CC1       39.8
CSc1ccccc1CO                5.2
CSCc1cccc(O)c1              0.0
C#C[C@@H](C=C)OC/C=C\S      84.4
C#C[C@@H]1C[C@@H](S)CCC1=O  37.8

### C9H10S (±0.2 kcal/mol)

isomer                     ΔH relative to the lowest isomer listed (kcal/mol)
C=C[C@@H]1C[C@@H]1c1cccs1  0.0
C=C[C@@H]1C[C@H]1c1cccs1   0.4

### C19H28N4S (±1 kcal/mol)

isomer                                                          ΔH relative to the lowest isomer listed (kcal/mol)
N[C@@H]1[C@@H](N[C@H]2CNc3ccccc3C2)NC[C@H]2CC[C@@H]3SCC[C@]231  0.0
c1cncc(SC[C@@H]2C[C@H]3CN[C@@]4(CN5CCCC5)NCC[C@@]324)c1         54.2
S[C@@H](CC1C[C@@H]2CCCCC[C@H]2C1)C1(/N=N/c2cnccn2)CC1           58.2

### C11H12FNO (±0.6 kcal/mol)

isomer                         ΔH relative to the lowest isomer listed (kcal/mol)
C=C[C@@H](CF)O/C=C\c1ccncc1    28.0
NCCC(=O)/C=C/c1ccc(F)cc1       0.0
CC#CC[C@@](N)(O)c1ccc(F)cc1    18.3
C=C(CO/C=C\N)c1ccc(F)cc1       22.5
C=C[C@@H](OC(C)=N)c1ccc(F)cc1  6.4

### C11H12F3N3O5S (±0.3 kcal/mol)

isomer                                                    ΔH relative to the lowest isomer listed (kcal/mol)
O=C(N[C@@]1([N+](=O)[O-])CCSC[C@@H](OC(F)(F)F)C1)c1ccno1  0.0
O=C(N[C@@]1([N+](=O)[O-])CCSC[C@H](OC(F)(F)F)C1)c1ccno1   1.0

### C18H22N4O (±0.3 kcal/mol)

isomer                                              ΔH relative to the lowest isomer listed (kcal/mol)
N[C@@H]1CCC[C@@]2(NC(=O)c3ccnc4cnccc34)CC[C@@H]2C1  2.5
N[C@@H]1CCC[C@@]2(NC(=O)c3ccnc4cnccc34)CC[C@H]2C1   0.0
N[C@@H]1CCC[C@]2(NC(=O)c3ccnc4cnccc34)CC[C@H]2C1    6.5
N[C@@H]1CCC[C@]2(NC(=O)c3ccnc4cnccc34)CC[C@@H]2C1   4.2

### C11H20O (±0.2 kcal/mol)

isomer                       ΔH relative to the lowest isomer listed (kcal/mol)
CO[C@H]1CC[C@H](C2CCC2)CC1   0.0
CO[C@H]1CC[C@@H](C2CCC2)CC1  0.1